A relaxed molecule: calculated positions (Å); atoms in the order of the SMILES, hydrogens last

Positions:
C1 0.966 -2.677 1.313
O2 0.724 -1.311 1.568
C3 1.336 -0.452 0.626
C4 2.788 -0.167 0.968
C5 3.430 0.697 -0.111
C6 2.552 1.862 -0.459
C7 1.263 1.934 -0.120
C8 0.524 0.844 0.613
C9 -0.848 0.594 0.032
C10 -1.911 0.239 0.863
C11 -3.167 -0.033 0.341
C12 -3.344 0.052 -1.031
N13 -4.669 -0.232 -1.593
O14 -5.569 -0.508 -0.814
O15 -4.795 -0.176 -2.808
C16 -2.313 0.396 -1.889
C17 -1.064 0.667 -1.346
H18 0.442 -3.242 2.079
H19 0.581 -2.963 0.330
H20 2.030 -2.920 1.360
H21 1.280 -0.907 -0.374
H22 3.337 -1.102 1.087
H23 2.813 0.353 1.929
H24 4.403 1.059 0.225
H25 3.623 0.102 -1.009
H26 2.998 2.686 -1.004
H27 0.688 2.813 -0.384
H28 0.393 1.137 1.660
H29 -1.746 0.166 1.929
H30 -3.998 -0.306 0.971
H31 -2.495 0.451 -2.950
H32 -0.248 0.943 -2.001

Bonds of each atom but hydrogen, with their lengths:
C1: O2 1.411, H18 1.087, H19 1.094, H20 1.092
O2: C1 1.411, C3 1.414
C3: O2 1.414, C4 1.519, C8 1.529, H21 1.100
C4: C3 1.519, C5 1.524, H22 1.091, H23 1.093
C5: C4 1.524, C6 1.500, H24 1.091, H25 1.094
C6: C5 1.500, C7 1.335, H26 1.084
C7: C6 1.335, C8 1.507, H27 1.083
C8: C3 1.529, C7 1.507, C9 1.511, H28 1.095
C9: C8 1.511, C10 1.395, C17 1.397
C10: C9 1.395, C11 1.387, H29 1.081
C11: C10 1.387, C12 1.386, H30 1.078
C12: C11 1.386, N13 1.467, C16 1.385
N13: C12 1.467, O14 1.222, O15 1.223
O14: N13 1.222
O15: N13 1.223
C16: C12 1.385, C17 1.389, H31 1.078
C17: C9 1.397, C16 1.389, H32 1.082

Double bonds: C6=C7, N13=O14
Aromatic bonds: C9:C10, C9:C17, C10:C11, C11:C12, C12:C16, C16:C17

SMILES: CO[C@@H]1CCC=C[C@H]1c1ccc([N+](=O)[O-])cc1